# Bond dissociation enthalpies, computed (gas phase, 298.15 K, from a machine-learned potential, ±0.02 eV)

## CCc1ccc(C#N)cn1

bond: radicals formed, bond dissociation enthalpy (eV)
C-C: methyl radical ([CH3]) + [CH2]c1ccc(C#N)cn1, 3.406
C-C: ethyl radical ([CH2]C) + N#Cc1cc[c]nc1, 4.352
C-C: CCc1cc[c]cn1 + [C]#N, 5.799
C-H: [CH2]Cc1ccc(C#N)cn1 + hydrogen atom ([H]), 4.426
C-H: C[CH]c1ccc(C#N)cn1 + hydrogen atom ([H]), 3.756
C-H: CCc1[c]cc(C#N)cn1 + hydrogen atom ([H]), 4.916
C-H: CCc1c[c]c(C#N)cn1 + hydrogen atom ([H]), 4.929
C-H: CCc1ccc(C#N)[c]n1 + hydrogen atom ([H]), 4.691

## O=C(NC[N+](=O)[O-])c1cccc(C(F)(F)F)c1

C-N: O=[C]c1cccc(C(F)(F)F)c1 + [NH]C[N+](=O)[O-], 4.162
C-N: [NH]C(=O)c1cccc(C(F)(F)F)c1 + [CH2][N+](=O)[O-], 4.140
C-C: O=[C]NC[N+](=O)[O-] + FC(F)(F)c1c[c]ccc1, 4.489
C-C: O=C(NC[N+](=O)[O-])c1c[c]ccc1 + F[C](F)F, 4.769
C-F: O=C(NC[N+](=O)[O-])c1cccc([C](F)F)c1 + fluorine atom ([F]), 5.161
N-H: O=C([N]C[N+](=O)[O-])c1cccc(C(F)(F)F)c1 + hydrogen atom ([H]), 4.762
C-H: O=C(N[CH][N+](=O)[O-])c1cccc(C(F)(F)F)c1 + hydrogen atom ([H]), 3.829
C-H: O=C(NC[N+](=O)[O-])c1[c]ccc(C(F)(F)F)c1 + hydrogen atom ([H]), 4.854
C-H: O=C(NC[N+](=O)[O-])c1c[c]cc(C(F)(F)F)c1 + hydrogen atom ([H]), 4.933
C-H: O=C(NC[N+](=O)[O-])c1cc[c]c(C(F)(F)F)c1 + hydrogen atom ([H]), 4.967
C-H: O=C(NC[N+](=O)[O-])c1[c]c(C(F)(F)F)ccc1 + hydrogen atom ([H]), 4.881
C-N: [CH2]NC(=O)c1cccc(C(F)(F)F)c1 + O=[N+][O-], 2.371